Molecules relaxed and distorted, calculated positions (Å). Atoms in the order of the SMILES, hydrogens last

# Cc1ccc([C@H]2CCC=C[C@H]2CN)cc1

Relaxed:
atom,x (Å),y (Å),z (Å)
C1,3.454,-1.692,-3.071
C2,2.263,-1.319,-2.233
C3,2.341,-1.296,-0.842
C4,1.251,-0.922,-0.063
C5,0.040,-0.564,-0.655
C6,-1.155,-0.123,0.153
C7,-1.317,-0.867,1.479
C8,-2.660,-0.530,2.115
C9,-2.941,0.945,2.086
C10,-2.283,1.803,1.302
C11,-1.187,1.411,0.350
C12,0.134,2.067,0.763
N13,0.579,1.628,2.085
C14,-0.039,-0.592,-2.047
C15,1.052,-0.963,-2.824
H16,3.146,-2.117,-4.024
H17,4.070,-0.816,-3.283
H18,4.082,-2.419,-2.558
H19,3.269,-1.575,-0.358
H20,1.348,-0.896,1.013
H21,-2.044,-0.355,-0.446
H22,-1.243,-1.942,1.306
H23,-0.512,-0.581,2.155
H24,-2.692,-0.888,3.146
H25,-3.466,-1.054,1.590
H26,-3.732,1.317,2.725
H27,-2.537,2.857,1.341
H28,-1.425,1.848,-0.626
H29,-0.009,3.153,0.699
H30,0.906,1.800,0.041
H31,1.436,2.104,2.336
H32,-0.113,1.886,2.779
H33,-0.972,-0.329,-2.530
H34,0.959,-0.984,-3.903

0.507 eV higher:
atom,x (Å),y (Å),z (Å)
C1,3.474,-1.671,-3.108
C2,2.280,-1.336,-2.213
C3,2.369,-1.332,-0.818
C4,1.277,-0.929,-0.095
C5,0.036,-0.552,-0.658
C6,-1.139,-0.117,0.103
C7,-1.291,-0.884,1.466
C8,-2.623,-0.540,2.110
C9,-2.937,0.928,2.074
C10,-2.308,1.836,1.280
C11,-1.178,1.411,0.368
C12,0.122,2.074,0.773
N13,0.573,1.621,2.097
C14,-0.038,-0.583,-2.045
C15,1.073,-0.951,-2.845
H16,3.122,-2.106,-4.017
H17,4.064,-0.829,-3.287
H18,4.047,-2.407,-2.544
H19,3.256,-1.539,-0.361
H20,1.377,-0.885,1.001
H21,-2.064,-0.337,-0.440
H22,-1.235,-1.956,1.258
H23,-0.530,-0.585,2.176
H24,-2.687,-0.900,3.115
H25,-3.459,-1.078,1.585
H26,-3.716,1.300,2.731
H27,-2.555,2.880,1.341
H28,-1.427,1.820,-0.647
H29,-0.026,3.153,0.732
H30,0.889,1.835,0.054
H31,1.429,2.104,2.317
H32,-0.134,1.912,2.753
H33,-0.958,-0.297,-2.554
H34,0.973,-1.015,-3.881

# CSc1ccc(CC#N)s1

Relaxed:
atom,x (Å),y (Å),z (Å)
C1,3.225,0.776,-0.892
S2,2.919,-0.126,0.647
C3,1.199,-0.399,0.512
C4,0.559,-1.539,0.105
C5,-0.856,-1.417,0.144
C6,-1.271,-0.189,0.581
C7,-2.689,0.278,0.739
C8,-3.056,1.314,-0.232
N9,-3.341,2.135,-0.995
S10,0.063,0.822,0.958
H11,2.636,1.688,-0.922
H12,2.999,0.150,-1.750
H13,4.283,1.029,-0.890
H14,1.091,-2.424,-0.207
H15,-1.541,-2.201,-0.141
H16,-3.357,-0.572,0.602
H17,-2.864,0.673,1.740

0.858 eV higher:
atom,x (Å),y (Å),z (Å)
C1,3.225,0.776,-0.892
S2,2.919,-0.126,0.647
C3,1.199,-0.399,0.512
C4,0.559,-1.539,0.105
C5,-0.856,-1.417,0.144
C6,-1.271,-0.189,0.581
C7,-2.689,0.278,0.739
C8,-3.027,1.232,-0.155
N9,-3.341,2.135,-0.995
S10,0.063,0.822,0.958
H11,2.636,1.688,-0.922
H12,2.999,0.150,-1.750
H13,4.283,1.029,-0.890
H14,1.091,-2.424,-0.207
H15,-1.541,-2.201,-0.141
H16,-3.357,-0.572,0.602
H17,-2.864,0.673,1.740